## Conformers, calculated (isolated molecules, atoms numbered as in the SMILES, hydrogens last, ±0.1 kcal/mol)

### O=C1OC[C@H](C(F)F)[C@@H]1F

conformer	shape	energy above the lowest (kcal/mol)
1	C4-C5-C6-F7 177°	0.00
2	C4-C5-C6-F7 66°	0.62
3	C4-C5-C6-F7 171°	1.60
4	C4-C5-C6-F7 70°	2.07
5	C4-C5-C6-F7 -170°	2.99

### O=C1OC[C@H](C(F)F)[C@H]1OC(F)(F)F

conformer	shape	energy above the lowest (kcal/mol)
1	C4-C5-C6-F7 59°; C5-C9-O10-C11 -121°; C9-O10-C11-F12 61°	0.00
2	C4-C5-C6-F7 175°; C5-C9-O10-C11 -136°; C9-O10-C11-F12 179°	1.71
3	C4-C5-C6-F7 58°; C5-C9-O10-C11 45°; C9-O10-C11-F12 41°	1.76
4	C4-C5-C6-F7 -175°; C5-C9-O10-C11 -143°; C9-O10-C11-F12 63°	2.18
5	C4-C5-C6-F7 -60°; C5-C9-O10-C11 48°; C9-O10-C11-F12 -81°	3.52

### O=C1OC[C@H](C(F)F)[C@@H]1OC(F)(F)F

conformer	shape	energy above the lowest (kcal/mol)
1	C4-C5-C6-F7 -53°; C5-C9-O10-C11 93°; C9-O10-C11-F12 63°	0.00
2	C4-C5-C6-F7 177°; C5-C9-O10-C11 164°; C9-O10-C11-F12 -172°	0.75
3	C4-C5-C6-F7 171°; C5-C9-O10-C11 98°; C9-O10-C11-F12 -173°	0.99
4	C4-C5-C6-F7 66°; C5-C9-O10-C11 115°; C9-O10-C11-F12 -177°	2.17
5	C4-C5-C6-F7 -65°; C5-C9-O10-C11 96°; C9-O10-C11-F12 -174°	2.48

### O=C1OC[C@H](C(F)F)[C@H]1c1ccc([N+](=O)[O-])cc1

conformer	shape	energy above the lowest (kcal/mol)
1	C4-C5-C6-F7 58°; C5-C9-C10-C11 -105°; C12-C13-N14-O15 -2°	0.00
2	C4-C5-C6-F7 179°; C5-C9-C10-C11 -103°; C12-C13-N14-O15 179°	0.91
3	C4-C5-C6-F7 -61°; C5-C9-C10-C11 -89°; C12-C13-N14-O15 -1°	1.42
4	C4-C5-C6-F7 -177°; C5-C9-C10-C11 -169°; C12-C13-N14-O15 -179°	1.48